## Conformers, calculated (gas phase, atoms numbered as in the SMILES, hydrogens last, from a machine-learned potential, ±0.4 kJ/mol)

### C=CO[C@H](/C=C\c1ccc(C)cc1)CC#N

conformer	shape	relative energy (kJ/mol)
1	C1-C2-O3-C4 2°; C2-O3-C4-C5 -73°; O3-C4-C5-C6 170°; C5-C6-C7-C8 -55°; O3-C4-C14-C15 66°	0.0
2	C1-C2-O3-C4 170°; C2-O3-C4-C5 -73°; O3-C4-C5-C6 130°; C5-C6-C7-C8 -140°; O3-C4-C14-C15 -67°	1.3
3	C1-C2-O3-C4 174°; C2-O3-C4-C5 -67°; O3-C4-C5-C6 125°; C5-C6-C7-C8 46°; O3-C4-C14-C15 66°	2.1
4	C1-C2-O3-C4 -154°; C2-O3-C4-C5 -164°; O3-C4-C5-C6 101°; C5-C6-C7-C8 140°; O3-C4-C14-C15 63°	3.4
5	C1-C2-O3-C4 2°; C2-O3-C4-C5 -76°; O3-C4-C5-C6 -6°; C5-C6-C7-C8 132°; O3-C4-C14-C15 63°	7.1

### C[Si](C)(C)[C@H](O)/C=C\c1ccccc1

conformer	shape	relative energy (kJ/mol)
1	C1-Si2-C5-O6 -176°; Si2-C5-O6-H25 -178°; Si2-C5-C7-C8 -99°; C7-C8-C9-C10 -53°	0.0
2	C1-Si2-C5-O6 -53°; Si2-C5-O6-H25 52°; Si2-C5-C7-C8 -94°; C7-C8-C9-C10 129°	4.8
3	C1-Si2-C5-O6 178°; Si2-C5-O6-H25 -75°; Si2-C5-C7-C8 99°; C7-C8-C9-C10 -122°	9.3

### C=CCc1cc(-c2ccncc2)no1

conformer	shape	relative energy (kJ/mol)
1	C1-C2-C3-C4 -117°; C2-C3-C4-C5 20°; C5-C6-C7-C8 -7°	0.0
2	C1-C2-C3-C4 2°; C2-C3-C4-C5 -99°; C5-C6-C7-C8 9°	2.0
3	C1-C2-C3-C4 122°; C2-C3-C4-C5 -106°; C5-C6-C7-C8 171°	2.0
4	C1-C2-C3-C4 -119°; C2-C3-C4-C5 -109°; C5-C6-C7-C8 180°	2.7

### CP(C)[C@H](O)/C=C/C#N

conformer	shape	relative energy (kJ/mol)
1	C1-P2-C4-O5 79°; P2-C4-O5-H17 45°; P2-C4-C6-C7 112°	0.0
2	C1-P2-C4-O5 -51°; P2-C4-O5-H17 63°; P2-C4-C6-C7 121°	0.1
3	C1-P2-C4-O5 -176°; P2-C4-O5-H17 -45°; P2-C4-C6-C7 118°	3.0
4	C1-P2-C4-O5 82°; P2-C4-O5-H17 42°; P2-C4-C6-C7 -97°	3.8

### C=C[C@H](N=C=O)OC(C)=O

conformer	shape	relative energy (kJ/mol)
1	C1-C2-C3-N4 -5°; C2-C3-N4-C5 161°; C2-C3-O7-C8 -163°; C3-O7-C8-C9 -179°	0.0
2	C1-C2-C3-N4 -125°; C2-C3-N4-C5 157°; C2-C3-O7-C8 -165°; C3-O7-C8-C9 -179°	1.9
3	C1-C2-C3-N4 -129°; C2-C3-N4-C5 -88°; C2-C3-O7-C8 -89°; C3-O7-C8-C9 178°	6.0

### O=S(=O)(N[C@]12CCC[C@H]1C2)[C@H]1CNC[C@H]2CC[C@@]21O

conformer	shape	relative energy (kJ/mol)
1	O1-S2-N4-C5 -50°; S2-N4-C5-C6 -88°; O1-S2-C11-C12 169°; C17-C18-O19-H41 -94°; S2 on C11 equatorial; C16 on C15 equatorial; C17 on C18 equatorial; O19 on C18 axial; hydrogen bond O19-H···O3 2.02 Å	0.0
2	O1-S2-N4-C5 145°; S2-N4-C5-C6 76°; O1-S2-C11-C12 -75°; C17-C18-O19-H41 -97°; S2 on C11 equatorial; C16 on C15 equatorial; C17 on C18 equatorial; O19 on C18 axial; hydrogen bond O19-H···O1 1.95 Å	1.1
3	O1-S2-N4-C5 -6°; S2-N4-C5-C6 -72°; O1-S2-C11-C12 -65°; C17-C18-O19-H41 -92°; S2 on C11 equatorial; C16 on C15 equatorial; C17 on C18 equatorial; O19 on C18 axial; hydrogen bond O19-H···O1 1.99 Å	1.3
4	O1-S2-N4-C5 -60°; S2-N4-C5-C6 -94°; O1-S2-C11-C12 -108°; C17-C18-O19-H41 -81°; S2 on C11 equatorial; C16 on C15 equatorial; C17 on C18 equatorial; O19 on C18 axial; hydrogen bond O19-H···O1 1.98 Å	4.5
5	O1-S2-N4-C5 -35°; S2-N4-C5-C6 -161°; O1-S2-C11-C12 165°; C17-C18-O19-H41 -92°; S2 on C11 equatorial; C16 on C15 equatorial; C17 on C18 equatorial; O19 on C18 axial; hydrogen bond O19-H···O3 2.00 Å	9.4